# Enthalpies of isomers (calculated, gas phase, 298.15 K)

## C11H13NO (±0.2 kcal/mol)

isomer,relative enthalpy (kcal/mol)
C=C(CO/C=C\N)c1ccccc1,0.0
C=C(CO/C=C/N)c1ccccc1,3.7

## C12H9F2N (±0.7 kcal/mol)

isomer,relative enthalpy (kcal/mol)
FC(F)c1ncccc1-c1ccccc1,0.0
N#Cc1ccc(/C=C/C=C/C(F)F)cc1,21.4
N#Cc1ccc(C=C=CCC(F)F)cc1,34.5
N#Cc1ccc(CC=C=CC(F)F)cc1,39.9

## C8H12N6S2 (±0.3 kcal/mol)

isomer,relative enthalpy (kcal/mol)
C1C[C@@H]2C[C@@H](/N=N/c3nnsn3)SC[C@H]2N1,0.0
C1C[C@@H]2C[C@H](/N=N/c3nnsn3)SC[C@@H]2N1,1.0

## C7H13NO2S (±0.5 kcal/mol)

isomer,relative enthalpy (kcal/mol)
CO/C(CSC)=N/CC(C)=O,0.0
CC(C)/C=C/C=N/S(C)(=O)=O,4.5
C=C[C@@]1(S(C)(=O)=O)CCCN1,6.0
C=CCCN(C=O)C[S@@](C)=O,12.7
CS[C@@H]1CCC[C@H](ON=O)C1,36.5
CN(C)CC=C=CS(C)(=O)=O,41.8

## C5H9BrO2S (±0.19 kcal/mol)

isomer,relative enthalpy (kcal/mol)
CS(=O)(=O)C/C=C/CBr,0.0
CS(=O)(=O)C/C=C\CBr,1.0

## C11H15N7O2S (±0.3 kcal/mol)

isomer,relative enthalpy (kcal/mol)
C=CN[C@@H](NO)Sc1cc(NC(=O)[C@@H](N)C#N)c(C)nn1,0.0
C=CN[C@@H](NO)Sc1cc(NC(=O)[C@H](N)C#N)c(C)nn1,1.4